## Reaction thermochemistry, computed (gas phase, 298.15 K, from a machine-learned potential, ±0.7 kcal/mol)

{"reaction": "NC(=O)c1cccc(C(=O)C[N+](=O)[O-])c1 + 3 [H][H] ⇌ NCC(=O)c1cccc(C(N)=O)c1 + 2 O", "reaction_enthalpy_kcal_per_mol": -108.3, "delta_g_kcal_per_mol": -105.7}
{"reaction": "CC(C)(C)N1CCC(Cl)CC1 + ClCl ⇌ CC(C)(C)N1CCC(Cl)(Cl)CC1 + Cl", "reaction_enthalpy_kcal_per_mol": -29.5, "delta_g_kcal_per_mol": -28.7}
{"reaction": "CCCNC(=O)C(N)OC(C)=O + C ⇌ CCC + CNC(=O)C(N)OC(C)=O", "reaction_enthalpy_kcal_per_mol": 4.2, "delta_g_kcal_per_mol": 1.2}
{"reaction": "C=C(O)CC + O ⇌ CCC(C)(O)O", "reaction_enthalpy_kcal_per_mol": -16.8, "delta_g_kcal_per_mol": -5.5}
{"reaction": "CC(=O)C1CCCC1C(C)=O + C ⇌ CC + CC(=O)C1CCCC1C=O", "reaction_enthalpy_kcal_per_mol": 9.7, "delta_g_kcal_per_mol": 9.0}
{"reaction": "C#CCC=CSC(Br)C=C + [H][H] ⇌ C=CCC=CSC(Br)C=C", "reaction_enthalpy_kcal_per_mol": -40.2, "delta_g_kcal_per_mol": -31.6}
{"reaction": "CN=C(CN)OC + ClCl ⇌ CN=C(OC)C(N)Cl + Cl", "reaction_enthalpy_kcal_per_mol": -33.5, "delta_g_kcal_per_mol": -32.6}